## Conformers of CC(=O)N[C@H](c1cc(C(N)=O)ccn1)c1nc[nH]n1 (computed, gas phase, atoms numbered as in the SMILES, hydrogens last, ±0.4 kJ/mol)

conformer: shape, ΔE (kJ/mol)
- 1: C1-C2-N4-C5 176°; C2-N4-C5-C6 -75°; N4-C5-C6-C7 94°; C7-C8-C9-N10 -21°; C8-C9-N10-H26 -173°, 0.0
- 2: C1-C2-N4-C5 -179°; C2-N4-C5-C6 -164°; N4-C5-C6-C7 167°; C7-C8-C9-N10 18°; C8-C9-N10-H26 174°, 1.8
- 3: C1-C2-N4-C5 171°; C2-N4-C5-C6 -70°; N4-C5-C6-C7 151°; C7-C8-C9-N10 18°; C8-C9-N10-H26 18°, 8.4
- 4: C1-C2-N4-C5 170°; C2-N4-C5-C6 -66°; N4-C5-C6-C7 153°; C7-C8-C9-N10 -156°; C8-C9-N10-H26 172°, 9.8
- 5: C1-C2-N4-C5 -176°; C2-N4-C5-C6 -98°; N4-C5-C6-C7 40°; C7-C8-C9-N10 157°; C8-C9-N10-H26 -21°, 12.4